Computed conformers (gas phase, atoms numbered as in the SMILES, hydrogens last, from a machine-learned potential, ±0.4 kJ/mol)

COc1ccc([C@H]2O[C@@H]2S(C)(=O)=O)cc1:

| conformer | shape | relative energy (kJ/mol) |
| --- | --- | --- |
| 1 | C1-O2-C3-C4 0°; C5-C6-C7-O8 158°; O8-C9-S10-C11 62° | 0.0 |
| 2 | C1-O2-C3-C4 180°; C5-C6-C7-O8 162°; O8-C9-S10-C11 61° | 0.6 |

COc1ccc([C@H]2O[C@H]2[S@](C)=O)cc1:

| conformer | shape | relative energy (kJ/mol) |
| --- | --- | --- |
| 1 | C1-O2-C3-C4 180°; C5-C6-C7-O8 179°; O8-C9-S10-C11 -71° | 0.0 |
| 2 | C1-O2-C3-C4 1°; C5-C6-C7-O8 -143°; O8-C9-S10-C11 -75° | 1.6 |
| 3 | C1-O2-C3-C4 0°; C5-C6-C7-O8 -148°; O8-C9-S10-C11 -11° | 10.4 |

COc1ccc([C@H]2O[C@@H]2[S@@](C)=O)cc1:

| conformer | shape | relative energy (kJ/mol) |
| --- | --- | --- |
| 1 | C1-O2-C3-C4 -180°; C5-C6-C7-O8 -24°; O8-C9-S10-C11 71° | 0.0 |
| 2 | C1-O2-C3-C4 -179°; C5-C6-C7-O8 160°; O8-C9-S10-C11 71° | 0.4 |
| 3 | C1-O2-C3-C4 -180°; C5-C6-C7-O8 58°; O8-C9-S10-C11 71° | 6.8 |